**Torsional energies (calculated, gas phase, the rest relaxed at each angle, atoms numbered as in the SMILES, hydrogens last, machine-learned potential, ±0.4 kJ/mol)**

C=C[C@@H](Br)OC#N

| C2-C3-O5-C6 angle (degrees) | relative energy (kJ/mol) |
| --- | --- |
| -150 | 8.2 |
| -120 | 13.8 |
| -90 | 7.7 |
| -60 | 0.0 |
| -30 | 2.8 |
| 0 | 8.6 |
| 30 | 8.8 |
| 60 | 5.2 |
| 90 | 5.8 |
| 120 | 6.8 |
| 150 | 2.1 |
| 180 | 0.4 |

C=CC[C@@H](C)F

| C2-C3-C4-C5 angle (degrees) | relative energy (kJ/mol) |
| --- | --- |
| -150 | 10.2 |
| -120 | 19.3 |
| -90 | 9.4 |
| -60 | 0.0 |
| -30 | 7.2 |
| 0 | 17.7 |
| 30 | 9.4 |
| 60 | 0.6 |
| 90 | 6.0 |
| 120 | 14.6 |
| 150 | 7.6 |
| 180 | 1.5 |